A distorted molecule, calculated positions (Å) and forces (eV/Å, ±0.009). Atoms in the order of the SMILES, hydrogens last

CC(C)N[C@H](Br)C(=O)O:

Energy above the relaxed shape: 6.046 eV

atom x y z Fx Fy Fz
C1 -2.373 0.124 -0.092 -2.421 -1.194 4.917
C2 -1.005 -0.430 0.413 -3.939 -1.809 -7.677
C3 -0.769 -1.935 -0.427 13.683 14.118 -4.070
N4 -0.108 0.563 0.123 4.189 -0.526 -2.392
C5 1.220 0.176 0.042 -2.682 10.115 4.169
Br6 1.892 -0.018 2.123 0.099 -0.499 -0.189
C7 2.139 1.432 -0.215 -9.830 5.460 5.644
O8 1.642 2.643 0.158 2.290 -5.355 -3.158
O9 3.332 1.203 -0.317 5.837 0.908 -3.162
H10 -2.582 1.144 0.407 0.181 -1.551 -0.763
H11 -3.306 -0.622 0.193 2.347 1.857 -0.303
H12 -2.473 0.204 -1.099 0.326 0.404 -3.013
H13 -1.057 -0.622 1.357 -0.190 -1.467 5.900
H14 -1.355 -2.521 -0.214 -10.939 -10.835 4.055
H15 0.308 -2.190 -0.122 -1.716 -0.283 -0.269
H16 -0.660 -1.734 -1.571 -0.649 -0.206 2.055
H17 -0.285 1.577 0.108 0.260 -0.891 0.269
H18 1.781 -0.487 -0.316 2.584 -6.970 -3.175
H19 3.633 2.076 -0.727 0.567 -1.277 1.162